Proton affinities (calculated, isolated molecules, 298.15 K, machine-learned potential, ±1.7 kJ/mol)

CC(C)(C)N

ion formed: atom, proton affinity (kJ/mol)
- CC(C)(C)[NH3+]: N, 933.0

CC(C)(C)O

- CC(C)(C)[OH2+]: O, 810.6

CC(C)(C)S

- CC(C)(C)[SH2+]: S, 815.4

CC(C)(C=O)CBr

- CC(C)(C=[OH+])CBr: O, 804.3